Calculated positions (Å), relaxed molecules. Atoms in the order of the SMILES, hydrogens last

atom,x (Å),y (Å),z (Å)
N1,-0.181,-1.457,-4.664
C2,0.121,-0.833,-3.739
C3,0.457,-0.029,-2.574
C4,-0.465,1.168,-2.317
C5,-0.289,1.424,-0.817
C6,-0.274,0.026,-0.197
C7,0.361,-0.089,1.169
C8,0.254,-1.414,1.953
C9,0.104,-0.580,3.243
C10,-0.326,0.613,2.362
C11,0.407,-0.832,-1.252
O12,0.867,-1.931,-1.101
H13,1.491,0.311,-2.674
H14,-0.214,2.025,-2.937
H15,-1.496,0.885,-2.532
H16,-1.069,2.059,-0.406
H17,0.671,1.913,-0.633
H18,-1.307,-0.345,-0.142
H19,1.408,0.223,1.112
H20,-0.674,-1.929,1.705
H21,1.077,-2.118,1.874
H22,1.072,-0.396,3.708
H23,-0.593,-0.930,4.000
H24,0.009,1.611,2.637
H25,-1.408,0.625,2.224

Bonds of each atom but hydrogen, with their lengths:
N1: C2 1.156
C2: N1 1.156, C3 1.455
C3: C2 1.455, C4 1.533, C11 1.548, H13 1.093
C4: C3 1.533, C5 1.532, H14 1.087, H15 1.091
C5: C4 1.532, C6 1.529, H16 1.087, H17 1.093
C6: C5 1.529, C7 1.511, C11 1.521, H18 1.099
C7: C6 1.511, C8 1.543, C10 1.545, H19 1.094
C8: C7 1.543, C9 1.543, H20 1.090, H21 1.086
C9: C8 1.543, C10 1.544, H22 1.090, H23 1.087
C10: C7 1.545, C9 1.544, H24 1.088, H25 1.091
C11: C3 1.548, C6 1.521, O12 1.201
O12: C11 1.201

Double bond: C11=O12
Triple bond: N1#C2

SMILES: N#C[C@H]1CC[C@H](C2CCC2)C1=O

---

atom,x (Å),y (Å),z (Å)
C1,1.744,-2.693,1.077
C2,1.921,-1.596,0.598
C3,2.154,-0.309,0.048
C4,1.190,0.431,-0.527
O5,1.501,1.628,-1.067
C6,-0.233,-0.025,-0.659
C7,-1.240,1.035,-0.254
C8,-2.430,0.583,0.536
O9,-1.087,2.197,-0.583
H10,1.597,-3.657,1.495
H11,3.156,0.094,0.083
H12,0.677,2.139,-1.138
H13,-0.382,-0.944,-0.097
H14,-0.437,-0.245,-1.713
H15,-2.090,0.198,1.499
H16,-3.121,1.407,0.684
H17,-2.922,-0.241,0.019

Bonds of each atom but hydrogen, with their lengths:
C1: C2 1.210, H10 1.061
C2: C1 1.210, C3 1.419
C3: C2 1.419, C4 1.344, H11 1.081
C4: C3 1.344, O5 1.349, C6 1.500
O5: C4 1.349, H12 0.972
C6: C4 1.500, C7 1.517, H13 1.087, H14 1.096
C7: C6 1.517, C8 1.498, O9 1.217
C8: C7 1.498, H15 1.091, H16 1.086, H17 1.090
O9: C7 1.217

Double bonds: C3=C4, C7=O9
Triple bond: C1#C2

SMILES: C#C/C=C(/O)CC(C)=O

---

atom,x (Å),y (Å),z (Å)
C1,-1.869,0.385,-1.507
C2,-2.055,0.338,-0.190
C3,-1.411,1.309,0.763
O4,-0.513,2.209,0.162
C5,0.763,1.752,-0.078
C6,1.210,0.509,0.141
N7,2.542,0.094,-0.001
C8,3.447,1.072,-0.554
C9,2.659,-1.202,-0.646
C10,-2.967,-0.670,0.446
C11,-2.235,-1.759,1.190
O12,-1.043,-1.861,1.317
O13,-3.099,-2.647,1.720
H14,-2.371,-0.313,-2.163
H15,-1.209,1.116,-1.947
H16,-2.194,1.929,1.207
H17,-0.920,0.764,1.576
H18,1.381,2.555,-0.446
H19,0.545,-0.276,0.475
H20,3.467,1.958,0.080
H21,4.448,0.649,-0.588
H22,3.163,1.379,-1.572
H23,3.678,-1.570,-0.536
H24,2.415,-1.158,-1.716
H25,1.980,-1.905,-0.168
H26,-3.649,-0.200,1.160
H27,-3.595,-1.153,-0.302
H28,-2.566,-3.307,2.178

Bonds of each atom but hydrogen, with their lengths:
C1: C2 1.331, H14 1.081, H15 1.079
C2: C1 1.331, C3 1.505, C10 1.501
C3: C2 1.505, O4 1.406, H16 1.093, H17 1.095
O4: C3 1.406, C5 1.376
C5: O4 1.376, C6 1.339, H18 1.078
C6: C5 1.339, N7 1.402, H19 1.082
N7: C6 1.402, C8 1.443, C9 1.452
C8: N7 1.443, H20 1.090, H21 1.087, H22 1.101
C9: N7 1.452, H23 1.089, H24 1.098, H25 1.088
C10: C2 1.501, C11 1.508, H26 1.094, H27 1.090
C11: C10 1.508, O12 1.203, O13 1.348
O12: C11 1.203
O13: C11 1.348, H28 0.964

Double bonds: C1=C2, C5=C6, C11=O12

SMILES: C=C(CO/C=C/N(C)C)CC(=O)O

---

atom,x (Å),y (Å),z (Å)
C1,1.388,-0.594,4.646
O2,0.607,-0.445,3.455
C3,1.334,-0.290,2.338
O4,2.540,-0.274,2.331
C5,0.459,-0.116,1.135
C6,1.095,0.291,0.021
C7,0.520,0.633,-1.282
C8,1.287,0.402,-2.429
C9,0.803,0.713,-3.690
C10,-0.461,1.289,-3.817
C11,-0.969,1.623,-5.115
N12,-1.382,1.893,-6.164
C13,-1.228,1.555,-2.680
C14,-0.740,1.226,-1.426
C15,-0.986,-0.431,1.276
C16,-1.379,-1.861,1.533
C17,-1.705,-1.218,0.218
H18,2.011,-1.482,4.579
H19,2.024,0.275,4.792
H20,0.670,-0.686,5.453
H21,2.174,0.369,0.095
H22,2.273,-0.033,-2.327
H23,1.396,0.520,-4.572
H24,-2.197,2.021,-2.787
H25,-1.330,1.445,-0.549
H26,-1.571,0.304,1.815
H27,-0.584,-2.593,1.543
H28,-2.176,-2.041,2.237
H29,-2.735,-0.964,0.013
H30,-1.137,-1.531,-0.645

Bonds of each atom but hydrogen, with their lengths:
C1: O2 1.432, H18 1.087, H19 1.087, H20 1.084
O2: C1 1.432, C3 1.342
C3: O2 1.342, O4 1.206, C5 1.498
O4: C3 1.206
C5: C3 1.498, C6 1.346, C15 1.486
C6: C5 1.346, C7 1.465, H21 1.084
C7: C6 1.465, C8 1.399, C14 1.400
C8: C7 1.399, C9 1.386, H22 1.083
C9: C8 1.386, C10 1.395, H23 1.080
C10: C9 1.395, C11 1.433, C13 1.397
C11: C10 1.433, N12 1.159
N12: C11 1.159
C13: C10 1.397, C14 1.385, H24 1.081
C14: C7 1.400, C13 1.385, H25 1.079
C15: C5 1.486, C16 1.505, C17 1.502, H26 1.083
C16: C15 1.505, C17 1.500, H27 1.081, H28 1.079
C17: C15 1.502, C16 1.500, H29 1.080, H30 1.080

Double bonds: C3=O4, C5=C6
Triple bond: C11#N12
Aromatic bonds: C7:C8, C7:C14, C8:C9, C9:C10, C10:C13, C13:C14

SMILES: COC(=O)/C(=C/c1ccc(C#N)cc1)C1CC1

---

atom,x (Å),y (Å),z (Å)
C1,-1.517,2.287,0.280
S2,-0.522,1.848,-1.144
O3,-1.372,0.943,-1.978
C4,0.685,0.789,-0.307
C5,0.109,-0.565,0.098
O6,-0.242,-1.321,-1.040
C7,1.162,-1.385,0.841
O8,2.269,-1.623,0.016
S9,0.423,-2.897,1.539
H10,-0.917,2.885,0.965
H11,-1.897,1.391,0.765
H12,-2.344,2.879,-0.102
H13,1.499,0.640,-1.015
H14,1.062,1.349,0.550
H15,-0.750,-0.433,0.762
H16,-0.807,-0.750,-1.587
H17,1.530,-0.830,1.703
H18,1.925,-2.020,-0.792
H19,-0.294,-3.184,0.446

Bonds of each atom but hydrogen, with their lengths:
C1: S2 1.792, H10 1.089, H11 1.087, H12 1.086
S2: C1 1.792, O3 1.496, C4 1.811
O3: S2 1.496
C4: S2 1.811, C5 1.526, H13 1.089, H14 1.091
C5: C4 1.526, O6 1.411, C7 1.528, H15 1.094
O6: C5 1.411, H16 0.972
C7: C5 1.528, O8 1.401, S9 1.822, H17 1.089
O8: C7 1.401, H18 0.964
S9: C7 1.822, H19 1.338

Double bond: S2=O3

SMILES: C[S@](=O)C[C@@H](O)[C@H](O)S

---

atom,x (Å),y (Å),z (Å)
C1,-1.151,2.282,1.967
S2,-0.721,2.378,0.256
O3,0.603,2.920,0.170
O4,-1.814,2.996,-0.435
C5,-0.650,0.684,-0.240
C6,-1.807,0.058,-0.697
C7,-1.738,-1.280,-1.056
C8,-0.531,-1.966,-0.966
C9,0.635,-1.333,-0.526
C10,1.884,-2.101,-0.475
C11,3.097,-1.564,-0.350
Br12,4.652,-2.613,-0.290
C13,0.559,0.012,-0.150
H14,-2.117,1.793,2.064
H15,-1.205,3.310,2.320
H16,-0.377,1.736,2.497
H17,-2.727,0.621,-0.777
H18,-2.621,-1.790,-1.414
H19,-0.486,-3.008,-1.252
H20,1.794,-3.176,-0.566
H21,3.297,-0.506,-0.282
H22,1.427,0.549,0.205

Bonds of each atom but hydrogen, with their lengths:
C1: S2 1.767, H14 1.087, H15 1.088, H16 1.085
S2: C1 1.767, O3 1.433, O4 1.433, C5 1.767
O3: S2 1.433
O4: S2 1.433
C5: S2 1.767, C6 1.393, C13 1.386
C6: C5 1.393, C7 1.387, H17 1.082
C7: C6 1.387, C8 1.391, H18 1.081
C8: C7 1.391, C9 1.398, H19 1.081
C9: C8 1.398, C10 1.467, C13 1.399
C10: C9 1.467, C11 1.332, H20 1.083
C11: C10 1.332, Br12 1.877, H21 1.079
Br12: C11 1.877
C13: C5 1.386, C9 1.399, H22 1.081

Double bonds: S2=O3, S2=O4, C10=C11
Aromatic bonds: C5:C6, C5:C13, C6:C7, C7:C8, C8:C9, C9:C13

SMILES: CS(=O)(=O)c1cccc(/C=C/Br)c1